Calculated electron affinities of radicals (gas phase, 298.15 K, ±0.4 kcal/mol)

radical: anion | electron affinity (kcal/mol)
[NH]c1coc(Cl)n1: [NH-]c1coc(Cl)n1 | 38.3
[O]B(O)c1ccon1: [O-]B(O)c1ccon1 | 81.3